Computed conformers (isolated molecules, atoms numbered as in the SMILES, hydrogens last, machine-learned potential, ±0.1 kcal/mol)

O=CC#Cc1nnc(NO)s1:

{"conformer": "1", "shape": "N7-C8-N9-O10 152°; C8-N9-O10-H14 125°", "energy_above_the_lowest_kcal_per_mol": 0.00}
{"conformer": "2", "shape": "N7-C8-N9-O10 -152°; C8-N9-O10-H14 -126°", "energy_above_the_lowest_kcal_per_mol": 0.66}
{"conformer": "3", "shape": "N7-C8-N9-O10 11°; C8-N9-O10-H14 -1°; hydrogen bond O10-H···N7 1.99 Å", "energy_above_the_lowest_kcal_per_mol": 2.85}

O=C/C(=C/[C@@H]1SCCCC[C@H]1C#Cc1ccncc1)C1CC1:

{"conformer": "1", "shape": "O1-C2-C3-C4 171°; C3-C4-C5-S6 -122°; C2-C3-C20-C21 -58°", "energy_above_the_lowest_kcal_per_mol": 0.00}
{"conformer": "2", "shape": "O1-C2-C3-C4 167°; C3-C4-C5-S6 -125°; C2-C3-C20-C21 -61°", "energy_above_the_lowest_kcal_per_mol": 0.62}
{"conformer": "3", "shape": "O1-C2-C3-C4 176°; C3-C4-C5-S6 -113°; C2-C3-C20-C21 -61°", "energy_above_the_lowest_kcal_per_mol": 0.63}
{"conformer": "4", "shape": "O1-C2-C3-C4 -177°; C3-C4-C5-S6 -110°; C2-C3-C20-C21 139°", "energy_above_the_lowest_kcal_per_mol": 0.68}
{"conformer": "5", "shape": "O1-C2-C3-C4 175°; C3-C4-C5-S6 -121°; C2-C3-C20-C21 -57°", "energy_above_the_lowest_kcal_per_mol": 2.57}